# Calculated enthalpies of homolysis of Cc1ncc(S)cn1 (isolated molecules, 298.15 K, ±1.9 kJ/mol)

bond: radicals formed, enthalpy of homolysis (kJ/mol)
C-C: [CH3] + Sc1cn[c]nc1, 432
C-S: Cc1nc[c]cn1 + [SH], 370
C-H: [CH2]c1ncc(S)cn1 + [H], 382
C-H: Cc1n[c]c(S)cn1 + [H], 442
S-H: Cc1ncc([S])cn1 + [H], 335